Geometry, calculated (isolated molecules, Å, at the energy minimum):

25
C8H15NS
H 1.129 -1.692 2.014
H -1.456 1.037 1.738
C 0.651 -1.108 0.006
H 1.594 1.516 -0.640
S 0.806 -2.815 -0.607
H -0.446 0.640 -2.767
H -0.300 2.347 1.584
H -1.497 -1.822 -1.500
H 1.123 -0.148 -2.485
H 1.577 0.752 1.742
C 0.569 0.402 1.985
H -1.459 1.555 -0.561
H -0.341 -3.259 -0.079
C -0.476 1.299 1.331
C 0.615 1.600 -1.110
H 1.642 -0.696 -0.198
H 0.520 2.591 -1.547
H -0.589 -1.407 1.730
N -1.622 -1.014 -0.902
C -0.378 -0.284 -0.786
H 0.473 0.453 3.070
C 0.417 -1.040 1.508
C 0.298 0.385 -2.013
C -0.526 1.134 -0.176
H -2.324 -0.426 -1.333
SMILES: N[C@@]12CC[C@@H]1CCC[C@H]2S

25
C8H15NS
H 0.404 1.602 -2.700
C 0.119 1.042 1.846
H 1.181 1.062 -0.463
H -0.334 1.436 2.757
C -0.178 0.923 -2.082
H -0.373 2.733 0.581
C -0.150 -0.570 -0.548
H 0.260 -2.290 0.720
C 0.272 -0.570 -2.035
H -1.626 1.500 0.606
C 0.057 -0.496 1.909
H -0.974 -0.802 2.100
H -1.235 1.003 -2.318
N -1.588 -0.851 -0.548
H 1.351 -0.652 -2.152
C -0.544 1.656 0.598
H 0.632 -0.844 2.768
H 2.533 -1.947 -0.462
S 2.363 -1.172 0.615
H -1.999 -0.723 0.366
H -0.235 -1.281 -2.686
C 0.099 0.941 -0.564
H -1.742 -1.817 -0.809
C 0.541 -1.239 0.641
H 1.166 1.355 1.858
SMILES: N[C@@]12CC[C@H]1CCC[C@@H]2S

25
C8H15NS
H -0.093 -2.269 -0.501
C 0.756 0.886 0.312
C 0.216 -1.478 -1.190
H -2.010 -0.590 1.415
H 2.287 -1.920 -0.806
H 0.205 -1.929 -2.182
C -1.151 1.777 0.551
C -0.679 0.349 0.202
H -0.637 0.368 -1.933
N -1.005 -0.480 1.357
H 1.579 -0.821 1.333
C 1.783 -0.210 0.451
H -2.058 1.860 1.147
H 2.801 0.169 0.546
C 0.223 1.976 1.264
H 2.029 -0.418 -1.668
H -2.537 -1.927 -0.606
H 0.956 1.398 -0.637
C -0.835 -0.354 -1.137
H -0.604 -1.406 1.288
S -2.507 -0.951 -1.522
C 1.653 -1.033 -0.845
H 0.175 1.642 2.296
H 0.685 2.959 1.202
H -1.232 2.402 -0.338
SMILES: N[C@@]12CC[C@H]1CCC[C@H]2S